## Conformers, computed (gas phase, atoms numbered as in the SMILES, hydrogens last, ±0.1 kcal/mol)

### CN1[C@H](F)C[C@@H]([C@](C)(B(O)O)[C@H]2CCO2)N1/C=N\O

conformer: shape | relative energy (kcal/mol)
- 1: C5-C6-C7-C8 -60°; C6-C7-B9-O10 -83°; C7-B9-O10-H30 177°; C7-B9-O11-H31 175°; C6-C7-C12-C13 -179° | 0.00
- 2: C5-C6-C7-C8 -62°; C6-C7-B9-O10 122°; C7-B9-O10-H30 -2°; C7-B9-O11-H31 9°; C6-C7-C12-C13 178° | 0.06
- 3: C5-C6-C7-C8 -64°; C6-C7-B9-O10 -130°; C7-B9-O10-H30 180°; C7-B9-O11-H31 -171°; C6-C7-C12-C13 -173° | 4.62

### CN1[C@H](F)C[C@@H]([C@](C)(B(O)O)[C@@H]2CCO2)N1/C=N/O

- 1: C5-C6-C7-C8 -178°; C6-C7-B9-O10 95°; C7-B9-O10-H30 179°; C7-B9-O11-H31 -5°; C6-C7-C12-C13 -178°; hydrogen bond O11-H···O15 1.84 Å | 0.00
- 2: C5-C6-C7-C8 -54°; C6-C7-B9-O10 8°; C7-B9-O10-H30 -13°; C7-B9-O11-H31 -177°; C6-C7-C12-C13 -171°; hydrogen bond O10-H···N18 1.74 Å | 1.70

### CC(C)(C)c1ccc2cccc(C(C)(C)C)c2c1

- 1: C1-C2-C5-C6 -179°; C11-C12-C13-C14 -118° | 0.00
- 2: C1-C2-C5-C6 -1°; C11-C12-C13-C14 0° | 0.74
- 3: C1-C2-C5-C6 -180°; C11-C12-C13-C14 -180° | 4.78